Computed proton affinities (isolated molecules, 298.15 K, ±0.5 kcal/mol):

**Nc1c[nH]c(CO)n1**

ion formed: atom | proton affinity (kcal/mol)
- Nc1c[nH]c(CO)[nH+]1: N | 231.5
- [NH3+]c1c[nH]c(CO)n1: N | 217.0

**C=CC(CC#N)OC#N**

- C=CC(CC#N)OC#[NH+]: N | 195.5
- C=CC(CC#[NH+])OC#N: N | 184.2

**O=CCC(=O)C=CBr**

- O=CCC(=[OH+])C=CBr: O | 204.5